**Computed enthalpies of isomers (gas phase, 298.15 K)**

C10H10 (±0.2 kcal/mol):

isomer	enthalpy above the lowest of these (kcal/mol)
C=C[C@H]1C=CC2=CC=C[C@H]21	0.0
C=C[C@H]1C=CC2=CC=C[C@@H]21	0.0

C7H12O (±0.18 kcal/mol):

isomer	enthalpy above the lowest of these (kcal/mol)
OCC/C=C/C1CC1	0.6
OCC/C=C\C1CC1	0.0

C14H23ClO5S2Si (±0.3 kcal/mol):

isomer	enthalpy above the lowest of these (kcal/mol)
COC(=O)[C@]1([C@H](O)[C@@H]2[C@@H](Cl)C[C@@H](C(=O)O)S[C@H]2[Si](C)(C)C)CS1	4.6
COC(=O)[C@]1([C@H](O)[C@@H]2[C@H](Cl)C[C@H](C(=O)O)S[C@H]2[Si](C)(C)C)CS1	1.6
COC(=O)[C@]1([C@H](O)[C@@H]2[C@@H](Cl)C[C@@H](C(=O)O)S[C@@H]2[Si](C)(C)C)CS1	0.0
COC(=O)[C@]1([C@H](O)[C@H]2[C@@H]([Si](C)(C)C)S[C@@H](C(=O)O)C[C@H]2Cl)CS1	1.9

C8H11ClO (±0.2 kcal/mol):

isomer	enthalpy above the lowest of these (kcal/mol)
C=CC/C=C\O[C@H](Cl)C=C	0.4
C=CC/C=C/O[C@H](Cl)C=C	0.0

C7H13NO (±0.19 kcal/mol):

isomer	enthalpy above the lowest of these (kcal/mol)
CCC(=O)/N=C/C(C)C	0.0
CCC(=O)/N=C\C(C)C	1.3

C3H5BrN2O2 (±0.4 kcal/mol):

isomer	enthalpy above the lowest of these (kcal/mol)
O=C(NBr)N[C@H]1CO1	0.0
N[C@]1([N+](=O)[O-])C[C@@H]1Br	44.9

C5H10BNO4 (±0.2 kcal/mol):

isomer	enthalpy above the lowest of these (kcal/mol)
C/N=C(\CB(O)O)CC(=O)O	0.0
C/N=C(/CB(O)O)CC(=O)O	0.6

C9H14 (±0.19 kcal/mol):

isomer	enthalpy above the lowest of these (kcal/mol)
C=CC/C=C(\C)C1CC1	0.0
C=CC/C=C(/C)C1CC1	0.0